Computed positions (Å), a relaxed molecule. Atoms in the order of the SMILES, hydrogens last

atom  x (Å)   y (Å)   z (Å)
C1    0.378   -3.714  -0.598
P2    0.663   -3.295  1.169
C3    2.432   -2.806  1.063
C4    -0.132  -1.645  1.252
C5    -1.046  -1.405  2.276
C6    -1.683  -0.168  2.379
C7    -1.411  0.836   1.465
C8    -0.491  0.626   0.429
C9    -0.152  1.653   -0.562
C10   -0.514  2.940   -0.526
C11   -0.136  3.905   -1.580
C12   -0.684  3.815   -2.941
O13   0.656   3.408   -2.656
C14   0.131   -0.620  0.339
H15   -0.686  -3.883  -0.762
H16   0.908   -4.637  -0.828
H17   0.722   -2.933  -1.276
H18   2.750   -2.389  2.017
H19   3.029   -3.697  0.866
H20   2.619   -2.076  0.276
H21   -1.263  -2.190  2.989
H22   -2.397  0.005   3.171
H23   -1.924  1.784   1.548
H24   0.467   1.331   -1.391
H25   -1.100  3.341   0.291
H26   0.165   4.890   -1.235
H27   -0.772  4.707   -3.547
H28   -1.366  3.004   -3.161
H29   0.837   -0.781  -0.466

Bonds of each atom but hydrogen, with their lengths:
C1: P2 1.838, H15 1.090, H16 1.089, H17 1.090
P2: C1 1.838, C3 1.838, C4 1.833
C3: P2 1.838, H18 1.089, H19 1.090, H20 1.090
C4: P2 1.833, C5 1.393, C14 1.398
C5: C4 1.393, C6 1.395, H21 1.082
C6: C5 1.395, C7 1.385, H22 1.080
C7: C6 1.385, C8 1.401, H23 1.081
C8: C7 1.401, C9 1.467, C14 1.396
C9: C8 1.467, C10 1.337, H24 1.084
C10: C9 1.337, C11 1.478, H25 1.082
C11: C10 1.478, C12 1.470, O13 1.425, H26 1.086
C12: C11 1.470, O13 1.429, H27 1.082, H28 1.082
O13: C11 1.425, C12 1.429
C14: C4 1.398, C8 1.396, H29 1.083

Double bond: C9=C10
Aromatic bonds: C4:C5, C4:C14, C5:C6, C6:C7, C7:C8, C8:C14

SMILES: CP(C)c1cccc(/C=C/[C@@H]2CO2)c1